## Calculated bond dissociation enthalpies (isolated molecules, 298.15 K, ±0.5 kcal/mol)

### CS(=O)(=O)c1cc(S)ccn1

bond	radicals formed	bond dissociation enthalpy (kcal/mol)
C-S	[CH3] (methyl radical) + O=[S](=O)c1cc(S)ccn1	73.3
C-S	C[S](=O)=O + Sc1c[c]ncc1	76.6
C-S	CS(=O)(=O)c1c[c]ccn1 + [SH] (sulfanyl radical)	88.3
C-H	[CH2]S(=O)(=O)c1cc(S)ccn1 + [H] (hydrogen atom)	105.1
C-H	CS(=O)(=O)c1[c]c(S)ccn1 + [H] (hydrogen atom)	115.9
S-H	CS(=O)(=O)c1cc([S])ccn1 + [H] (hydrogen atom)	85.5
C-H	CS(=O)(=O)c1cc(S)[c]cn1 + [H] (hydrogen atom)	114.4
C-H	CS(=O)(=O)c1cc(S)c[c]n1 + [H] (hydrogen atom)	108.8

### CS(=O)(=O)c1ccnc(C(N)=O)c1

bond	radicals formed	bond dissociation enthalpy (kcal/mol)
C-S	[CH3] (methyl radical) + NC(=O)c1cc([S](=O)=O)ccn1	72.5
C-S	C[S](=O)=O + NC(=O)c1c[c]ccn1	79.5
C-C	CS(=O)(=O)c1c[c]ncc1 + N[C]=O	99.7
C-N	CS(=O)(=O)c1ccnc([C]=O)c1 + [NH2] (amino radical)	105.6
C-H	[CH2]S(=O)(=O)c1ccnc(C(N)=O)c1 + [H] (hydrogen atom)	104.6
C-H	CS(=O)(=O)c1[c]cnc(C(N)=O)c1 + [H] (hydrogen atom)	115.8
C-H	CS(=O)(=O)c1c[c]nc(C(N)=O)c1 + [H] (hydrogen atom)	108.8
N-H	CS(=O)(=O)c1ccnc(C([NH])=O)c1 + [H] (hydrogen atom)	116.9
C-H	CS(=O)(=O)c1[c]c(C(N)=O)ncc1 + [H] (hydrogen atom)	116.6